Calculated reaction enthalpies from bond strengths (isolated molecules, 298.15 K, bond dissociation enthalpies in kJ/mol, ±2 kJ/mol)

CC(=O)OC(C)(C)Cc1ccccc1 + hydrogen bromide (Br) → BrCc1ccccc1 + CC(=O)OC(C)C; broken C-C in CC(=O)OC(C)(C)Cc1ccccc1 322.2, Br-H in hydrogen bromide (Br) 364.7; formed C-Br in BrCc1ccccc1 244.8, C-H in CC(=O)OC(C)C 415.4; ΔH 686.9 - 660.2 = 26.7 kJ/mol

C=CCC(O)C=COC + hydrogen fluoride (F) → fluoromethane (CF) + C=CCC(O)C=CO; broken C-O in C=CCC(O)C=COC 255.2, F-H in hydrogen fluoride (F) 570.3; formed C-F in fluoromethane (CF) 461.5, O-H in C=CCC(O)C=CO 352.4; ΔH 825.5 - 813.9 = 11.6 kJ/mol